# Conformers, calculated (gas phase, atoms numbered as in the SMILES, hydrogens last, machine-learned potential, ±0.4 kJ/mol)

## C#Cc1nc2ccc(SC)cc2[nH]1

conformer	shape	relative energy (kJ/mol)
1	C7-C8-S9-C10 66°	0.00
2	C7-C8-S9-C10 -59°	0.05

## C=Cc1ccc2nc(C#N)[nH]c2c1

conformer	shape	relative energy (kJ/mol)
1	C1-C2-C3-C4 1°	0.00
2	C1-C2-C3-C4 163°	1.40

## C=Cc1ccc2nc(C(=O)O)[nH]c2c1

conformer	shape	relative energy (kJ/mol)
1	C1-C2-C3-C4 1°; N7-C8-C9-O10 180°; C8-C9-O11-H20 0°; hydrogen bond O11-H···N7 2.15 Å	0.00
2	C1-C2-C3-C4 -162°; N7-C8-C9-O10 180°; C8-C9-O11-H20 0°; hydrogen bond O11-H···N7 2.15 Å	1.41
3	C1-C2-C3-C4 0°; N7-C8-C9-O10 -180°; C8-C9-O11-H20 180°	10.92
4	C1-C2-C3-C4 -180°; N7-C8-C9-O10 180°; C8-C9-O11-H20 180°	12.54

## C=Cc1ccc2nc(C(C)(C)C)[nH]c2c1

conformer	shape	relative energy (kJ/mol)
1	C1-C2-C3-C4 -2°; N7-C8-C9-C10 144°	0.00
2	C1-C2-C3-C4 169°; N7-C8-C9-C10 173°	0.15